Computed bonds broken and formed (isolated molecules, 298.15 K, bond dissociation enthalpies in kJ/mol, ±2 kJ/mol)

CC(C)(C)C=CC=O + ammonia (N) -> CC(C)(C)C=C(N)C=O + hydrogen ([H][H]); broken C-H in CC(C)(C)C=CC=O 471, N-H in ammonia (N) 449; formed C-N in CC(C)(C)C=C(N)C=O 436, H-H in hydrogen ([H][H]) 435; ΔH 920 - 871 = 49 kJ/mol

CC(C)(C)C=CCC#N + hydrogen chloride (Cl) -> CC(C)(C)Cl + C=CCC#N; broken C-C in CC(C)(C)C=CCC#N 417, Cl-H in hydrogen chloride (Cl) 431; formed C-Cl in CC(C)(C)Cl 357, C-H in C=CCC#N 470; ΔH 848 - 827 = 21 kJ/mol